Heats of reaction, calculated (isolated molecules, 298.15 K, from a machine-learned potential, ±0.6 kcal/mol)

{"reaction": "C=CC1CCN(F)C(=O)C1 + Br -> CC(Br)C1CCN(F)C(=O)C1", "reaction_enthalpy_kcal_per_mol": -18.9}
{"reaction": "C=CC1CCN(F)C(=O)C1 + C -> C=C + CC1CCN(F)C(=O)C1", "reaction_enthalpy_kcal_per_mol": 4.4}
{"reaction": "C=CC1CCN(F)C(=O)C1 + BrBr -> O=C1CC(C(Br)CBr)CCN1F", "reaction_enthalpy_kcal_per_mol": -27.1}
{"reaction": "C=CC1CCN(F)C(=O)C1 + Cl -> CC(Cl)C1CCN(F)C(=O)C1", "reaction_enthalpy_kcal_per_mol": -17.1}